# Bonds broken and formed, computed (isolated molecules, 298.15 K, bond dissociation enthalpies in kcal/mol, ±0.7 kcal/mol)

OCc1cc(Cl)c2[nH]cnc2c1 + C -> CCl + OCc1ccc2[nH]cnc2c1; broken Cl-C in OCc1cc(Cl)c2[nH]cnc2c1 97.9, C-H in C 104.7; formed Cl-C in CCl 83.6, C-H in OCc1ccc2[nH]cnc2c1 113.3; ΔH 202.6 - 196.9 = 5.7 kcal/mol

CC(=O)NC1CCC(c2ccc(C#N)cc2)C1 + C -> CC(C)=O + N#Cc1ccc(C2CCC(N)C2)cc1; broken C-N in CC(=O)NC1CCC(c2ccc(C#N)cc2)C1 96.1, C-H in C 104.7; formed C-C in CC(C)=O 84.2, N-H in N#Cc1ccc(C2CCC(N)C2)cc1 100.7; ΔH 200.8 - 184.9 = 15.9 kcal/mol

CN(C)CC(=O)c1ccc(C(F)(F)F)cc1 + CCl -> C + CN(C)C(Cl)C(=O)c1ccc(C(F)(F)F)cc1; broken H-C in CN(C)CC(=O)c1ccc(C(F)(F)F)cc1 76.3, C-Cl in CCl 83.6; formed H-C in C 104.7, C-Cl in CN(C)C(Cl)C(=O)c1ccc(C(F)(F)F)cc1 62.4; ΔH 159.9 - 167.1 = -7.2 kcal/mol